## Computed reaction energies (gas phase, 298.15 K, ±3 kJ/mol)

reaction: heat of reaction (kJ/mol)
C=CC=CC=COC(C)=O + Br ⇌ CC(=O)OC=CC=CCCBr: -50
C=CC=CC=COC(C)=O + C=CC=C ⇌ C=CC1CC=CCC1C=COC(C)=O: -127
C=CC=CC=COc1ccccc1 + BrBr ⇌ C=CC=CC(Br)C(Br)Oc1ccccc1: -96
C=CC=CC=COc1ccccc1 + C ⇌ C=C + CC=CC=COc1ccccc1: 40